# Calculated conformers (isolated molecules, atoms numbered as in the SMILES, hydrogens last, ±0.1 kcal/mol)

## CO[C@@H](O)C[C@H]1CN[C@H](O)C1

conformer: shape, relative energy (kcal/mol)
1: C1-O2-C3-O4 65°; O2-C3-O4-H16 63°; O2-C3-C5-C6 170°; C3-C5-C6-C7 67°; N8-C9-O10-H24 21°, 0.00
2: C1-O2-C3-O4 66°; O2-C3-O4-H16 67°; O2-C3-C5-C6 59°; C3-C5-C6-C7 61°; N8-C9-O10-H24 -64°, 0.66
3: C1-O2-C3-O4 66°; O2-C3-O4-H16 67°; O2-C3-C5-C6 61°; C3-C5-C6-C7 63°; N8-C9-O10-H24 172°, 0.82
4: C1-O2-C3-O4 72°; O2-C3-O4-H16 63°; O2-C3-C5-C6 81°; C3-C5-C6-C7 -52°; N8-C9-O10-H24 71°, 1.67

## CO[C@@H](O)CC1CSCSC1

1: C1-O2-C3-O4 66°; O2-C3-O4-H16 66°; O2-C3-C5-C6 54°; C3-C5-C6-C7 60°; C5 on C6 equatorial, 0.00
2: C1-O2-C3-O4 66°; O2-C3-O4-H16 64°; O2-C3-C5-C6 -175°; C3-C5-C6-C7 176°; C5 on C6 equatorial, 0.33
3: C1-O2-C3-O4 65°; O2-C3-O4-H16 64°; O2-C3-C5-C6 -61°; C3-C5-C6-C7 84°; C5 on C6 equatorial, 0.78
4: C1-O2-C3-O4 66°; O2-C3-O4-H16 67°; O2-C3-C5-C6 59°; C3-C5-C6-C7 -80°; C5 on C6 equatorial, 0.98
5: C1-O2-C3-O4 -65°; O2-C3-O4-H16 -60°; O2-C3-C5-C6 174°; C3-C5-C6-C7 174°; C5 on C6 equatorial, 1.94

## CO[C@@H](O)C[C@@H]1SCO[C@@]2(C(F)F)C[C@@]([N+](=O)[O-])(C(F)(F)F)[C@H]12

1: C1-O2-C3-O4 64°; O2-C3-O4-H28 69°; O2-C3-C5-C6 -44°; C3-C5-C6-S7 -61°; O9-C10-C11-F12 -172°; C5 on C6 axial; C11 on C10 axial; C14 on C10 equatorial; C15 on C23 equatorial, 0.00
2: C1-O2-C3-O4 66°; O2-C3-O4-H28 64°; O2-C3-C5-C6 175°; C3-C5-C6-S7 -77°; O9-C10-C11-F12 -173°; C5 on C6 axial; C11 on C10 axial; C14 on C10 equatorial; C15 on C23 equatorial, 0.42
3: C1-O2-C3-O4 67°; O2-C3-O4-H28 -98°; O2-C3-C5-C6 60°; C3-C5-C6-S7 -138°; O9-C10-C11-F12 67°, 1.81
4: C1-O2-C3-O4 66°; O2-C3-O4-H28 -84°; O2-C3-C5-C6 176°; C3-C5-C6-S7 -67°; O9-C10-C11-F12 -173°; C5 on C6 axial; C11 on C10 axial; C14 on C10 equatorial; C15 on C23 equatorial, 2.72
5: C1-O2-C3-O4 68°; O2-C3-O4-H28 -94°; O2-C3-C5-C6 57°; C3-C5-C6-S7 -115°; O9-C10-C11-F12 177°; C5 on C6 axial; C11 on C10 axial; C14 on C10 equatorial; C15 on C23 equatorial, 3.90

## CO[C@@H](O)C[C@@H]1SCO[C@]2(C(F)F)C[C@@]([N+](=O)[O-])(C(F)(F)F)[C@H]12

1: C1-O2-C3-O4 66°; O2-C3-O4-H28 67°; O2-C3-C5-C6 52°; C3-C5-C6-S7 -172°; O9-C10-C11-F12 70°, 0.00
2: C1-O2-C3-O4 66°; O2-C3-O4-H28 58°; O2-C3-C5-C6 174°; C3-C5-C6-S7 -156°; O9-C10-C11-F12 -171°, 0.08
3: C1-O2-C3-O4 68°; O2-C3-O4-H28 -82°; O2-C3-C5-C6 -63°; C3-C5-C6-S7 -155°; O9-C10-C11-F12 -171°, 1.07
4: C1-O2-C3-O4 65°; O2-C3-O4-H28 68°; O2-C3-C5-C6 51°; C3-C5-C6-S7 -173°; O9-C10-C11-F12 -66°, 1.38
5: C1-O2-C3-O4 69°; O2-C3-O4-H28 -82°; O2-C3-C5-C6 -62°; C3-C5-C6-S7 -154°; O9-C10-C11-F12 -66°, 2.33

## CO[C@@H](O)C[C@H]1SCO[C@@]2(C(F)F)C[C@]([N+](=O)[O-])(C(F)(F)F)[C@@H]12

1: C1-O2-C3-O4 66°; O2-C3-O4-H28 66°; O2-C3-C5-C6 57°; C3-C5-C6-S7 151°; O9-C10-C11-F12 171°, 0.00
2: C1-O2-C3-O4 65°; O2-C3-O4-H28 66°; O2-C3-C5-C6 57°; C3-C5-C6-S7 151°; O9-C10-C11-F12 -175°, 1.71
3: C1-O2-C3-O4 68°; O2-C3-O4-H28 65°; O2-C3-C5-C6 59°; C3-C5-C6-S7 65°; O9-C10-C11-F12 -65°, 2.18
4: C1-O2-C3-O4 -66°; O2-C3-O4-H28 -58°; O2-C3-C5-C6 178°; C3-C5-C6-S7 170°; O9-C10-C11-F12 172°, 2.33

## CO[C@@H](O)Cc1c[nH]nc1CCO

1: C1-O2-C3-O4 63°; O2-C3-O4-H18 70°; O2-C3-C5-C6 -70°; C3-C5-C6-C7 71°; N9-C10-C11-C12 -16°; hydrogen bond O13-H···N9 2.08 Å, 0.00
2: C1-O2-C3-O4 63°; O2-C3-O4-H18 71°; O2-C3-C5-C6 -69°; C3-C5-C6-C7 74°; N9-C10-C11-C12 40°; hydrogen bond O13-H···N9 2.04 Å, 0.36
3: C1-O2-C3-O4 62°; O2-C3-O4-H18 81°; O2-C3-C5-C6 -172°; C3-C5-C6-C7 -65°; N9-C10-C11-C12 96°; hydrogen bond O4-H···O13 1.85 Å, 1.10
4: C1-O2-C3-O4 63°; O2-C3-O4-H18 71°; O2-C3-C5-C6 -69°; C3-C5-C6-C7 72°; N9-C10-C11-C12 94°, 2.60
5: C1-O2-C3-O4 65°; O2-C3-O4-H18 -89°; O2-C3-C5-C6 172°; C3-C5-C6-C7 -93°; N9-C10-C11-C12 58°; hydrogen bond O13-H···N9 2.07 Å, 2.98